**Computed effects of one substituent (isolated molecules, 298.15 K, machine-learned potential, ±2 kJ/mol)**

**Addition of hydrogen cyanide to the carbonyl group with C#N**

substituent	molecule	product	reaction enthalpy (kJ/mol)
aminomethyl	NCCC(=O)CCl	N#CC(O)(CCl)CCN	-61
dimethylamino	CN(C)CC(=O)CCl	CN(C)CC(O)(C#N)CCl	-60
methoxy	COCC(=O)CCl	COCC(O)(C#N)CCl	-59
methoxycarbonyl	COC(=O)CC(=O)CCl	COC(=O)CC(O)(C#N)CCl	-58
mercapto	O=C(CS)CCl	N#CC(O)(CS)CCl	-57
fluoro	O=C(CF)CCl	N#CC(O)(CF)CCl	-57
vinyl	C=CCC(=O)CCl	C=CCC(O)(C#N)CCl	-57
carboxy	O=C(O)CC(=O)CCl	N#CC(O)(CCl)CC(=O)O	-57
cyclopropyl	O=C(CCl)CC1CC1	N#CC(O)(CCl)CC1CC1	-56
acetoxy	CC(=O)OCC(=O)CCl	CC(=O)OCC(O)(C#N)CCl	-56
ethynyl	C#CCC(=O)CCl	C#CCC(O)(C#N)CCl	-55
methylsulfonyl	CS(=O)(=O)CC(=O)CCl	CS(=O)(=O)CC(O)(C#N)CCl	-55
benzyl	O=C(CCl)CCc1ccccc1	N#CC(O)(CCl)CCc1ccccc1	-53
bromo	O=C(CCl)CBr	N#CC(O)(CCl)CBr	-53
methylthio	CSCC(=O)CCl	CSCC(O)(C#N)CCl	-53
ethyl	CCCC(=O)CCl	CCCC(O)(C#N)CCl	-52
trifluoromethyl	O=C(CCl)CC(F)(F)F	N#CC(O)(CCl)CC(F)(F)F	-48
isopropyl	CC(C)CC(=O)CCl	CC(C)CC(O)(C#N)CCl	-48
hydroperoxy	O=C(CCl)COO	N#CC(O)(CCl)COO	-46
tert-butyl	CC(C)(C)CC(=O)CCl	CC(C)(C)CC(O)(C#N)CCl	-44

**Bond dissociation enthalpy**

substituent	molecule	product	bond dissociation enthalpy (kJ/mol)
vinyl	C=CCNC(=O)c1cccc(C=O)c1	[CH2]C=C + [NH]C(=O)c1cccc(C=O)c1	336
ethynyl	C#CCNC(=O)c1cccc(C=O)c1	C#C[CH2] + [NH]C(=O)c1cccc(C=O)c1	342
phenyl	O=Cc1cccc(C(=O)NCc2ccccc2)c1	[NH]C(=O)c1cccc(C=O)c1 + [CH2]c1ccccc1	345
cyano	N#CCNC(=O)c1cccc(C=O)c1	[CH2]C#N + [NH]C(=O)c1cccc(C=O)c1	351
dimethylamino	CN(C)CNC(=O)c1cccc(C=O)c1	[CH2]N(C)C + [NH]C(=O)c1cccc(C=O)c1	375
acetyl	CC(=O)CNC(=O)c1cccc(C=O)c1	[CH2]C(C)=O + [NH]C(=O)c1cccc(C=O)c1	380
carboxy	O=Cc1cccc(C(=O)NCC(=O)O)c1	[NH]C(=O)c1cccc(C=O)c1 + [CH2]C(=O)O	381
methoxycarbonyl	COC(=O)CNC(=O)c1cccc(C=O)c1	[CH2]C(=O)OC + [NH]C(=O)c1cccc(C=O)c1	383
amino	NCNC(=O)c1cccc(C=O)c1	[CH2]N + [NH]C(=O)c1cccc(C=O)c1	383
acetamido	CC(=O)NCNC(=O)c1cccc(C=O)c1	[CH2]NC(C)=O + [NH]C(=O)c1cccc(C=O)c1	389
chloro	O=Cc1cccc(C(=O)NCCl)c1	[NH]C(=O)c1cccc(C=O)c1 + [CH2]Cl	391
ethyl	CCCNC(=O)c1cccc(C=O)c1	[CH2]CC + [NH]C(=O)c1cccc(C=O)c1	399
trifluoromethyl	O=Cc1cccc(C(=O)NCC(F)(F)F)c1	[NH]C(=O)c1cccc(C=O)c1 + [CH2]C(F)(F)F	401
isopropyl	CC(C)CNC(=O)c1cccc(C=O)c1	[CH2]C(C)C + [NH]C(=O)c1cccc(C=O)c1	402
tert-butyl	CC(C)(C)CNC(=O)c1cccc(C=O)c1	[CH2]C(C)(C)C + [NH]C(=O)c1cccc(C=O)c1	405
hydroxy	O=Cc1cccc(C(=O)NCO)c1	[NH]C(=O)c1cccc(C=O)c1 + [CH2]O	407
aminomethyl	NCCNC(=O)c1cccc(C=O)c1	[CH2]CN + [NH]C(=O)c1cccc(C=O)c1	409
acetoxy	CC(=O)OCNC(=O)c1cccc(C=O)c1	[CH2]OC(C)=O + [NH]C(=O)c1cccc(C=O)c1	411
methylsulfonyl	CS(=O)(=O)CNC(=O)c1cccc(C=O)c1	[CH2]S(C)(=O)=O + [NH]C(=O)c1cccc(C=O)c1	411
fluoro	O=Cc1cccc(C(=O)NCF)c1	[NH]C(=O)c1cccc(C=O)c1 + [CH2]F	416

substituent	molecule	product	bond dissociation enthalpy (kJ/mol)
cyclopropyl	OCCCc1cccc(C2CC2)c1	[CH2]CO + [CH2]c1cccc(C2CC2)c1	323
methyl	Cc1cccc(CCCO)c1	[CH2]c1cccc(C)c1 + [CH2]CO	326
tert-butyl	CC(C)(C)c1cccc(CCCO)c1	[CH2]c1cccc(C(C)(C)C)c1 + [CH2]CO	327
isopropyl	CC(C)c1cccc(CCCO)c1	[CH2]c1cccc(C(C)C)c1 + [CH2]CO	327
ethyl	CCc1cccc(CCCO)c1	[CH2]c1cccc(CC)c1 + [CH2]CO	327
benzyl	OCCCc1cccc(Cc2ccccc2)c1	[CH2]CO + [CH2]c1cccc(Cc2ccccc2)c1	327
methylthio	CSc1cccc(CCCO)c1	[CH2]c1cccc(SC)c1 + [CH2]CO	327
hydroxymethyl	OCCCc1cccc(CO)c1	[CH2]CO + [CH2]c1cccc(CO)c1	327
hydroxy	OCCCc1cccc(O)c1	[CH2]CO + [CH2]c1cccc(O)c1	327
dimethylamino	CN(C)c1cccc(CCCO)c1	[CH2]c1cccc(N(C)C)c1 + [CH2]CO	328
chloro	OCCCc1cccc(Cl)c1	[CH2]CO + [CH2]c1cccc(Cl)c1	329
ethynyl	C#Cc1cccc(CCCO)c1	C#Cc1cccc([CH2])c1 + [CH2]CO	329
methoxycarbonyl	COC(=O)c1cccc(CCCO)c1	[CH2]c1cccc(C(=O)OC)c1 + [CH2]CO	329
acetyl	CC(=O)c1cccc(CCCO)c1	[CH2]c1cccc(C(C)=O)c1 + [CH2]CO	329
formyl	O=Cc1cccc(CCCO)c1	[CH2]c1cccc(C=O)c1 + [CH2]CO	329
bromo	OCCCc1cccc(Br)c1	[CH2]CO + [CH2]c1cccc(Br)c1	329
cyano	N#Cc1cccc(CCCO)c1	[CH2]c1cccc(C#N)c1 + [CH2]CO	331
nitro	O=[N+]([O-])c1cccc(CCCO)c1	[CH2]c1cccc([N+](=O)[O-])c1 + [CH2]CO	331
methylsulfonyl	CS(=O)(=O)c1cccc(CCCO)c1	[CH2]c1cccc(S(C)(=O)=O)c1 + [CH2]CO	332
acetoxy	CC(=O)Oc1cccc(CCCO)c1	[CH2]c1cccc(OC(C)=O)c1 + [CH2]CO	337